Relaxed molecules: calculated positions (Å); atoms in no particular order

atom	x (Å)	y (Å)	z (Å)
H1	-0.721	2.949	2.025
H2	2.124	-0.140	1.392
H3	0.022	2.273	-0.676
C4	-1.782	-1.694	-0.691
H5	-0.070	4.060	0.802
O6	-1.612	0.886	1.035
H7	1.294	0.366	-1.504
H8	-2.528	-1.021	-0.295
C9	0.501	1.610	0.049
C10	-0.500	0.613	0.654
C11	0.165	-0.764	0.743
H12	0.744	3.898	2.376
H13	-0.004	-1.184	1.736
H14	2.191	-1.310	0.077
C15	-0.928	-3.423	-1.974
H16	-0.834	-4.238	-2.672
H17	2.534	1.255	-0.603
C18	0.194	3.366	1.605
C19	1.591	0.721	-0.515
C20	-2.043	-2.708	-1.653
H21	-3.014	-2.892	-2.089
C22	1.642	-0.455	0.468
O23	1.061	2.355	1.118
C24	-0.473	-1.657	-0.295
S25	0.442	-2.871	-1.110

Bonds of each atom but hydrogen, with their lengths:
C4: H8 1.080, C20 1.422, C24 1.368
O6: C10 1.207
C9: H3 1.093, C10 1.537, C19 1.515, O23 1.418
C10: O6 1.207, C9 1.537, C11 1.532
C11: C10 1.532, H13 1.091, C22 1.534, C24 1.511
C15: H16 1.077, C20 1.363, S25 1.711
C18: H1 1.090, H5 1.094, H12 1.086, O23 1.418
C19: H7 1.092, C9 1.515, H17 1.087, C22 1.534
C20: C4 1.422, C15 1.363, H21 1.080
C22: H2 1.089, C11 1.534, H14 1.089, C19 1.534
O23: C9 1.418, C18 1.418
C24: C4 1.368, C11 1.511, S25 1.725
S25: C15 1.711, C24 1.725

Double bond: O6=C10
Aromatic bonds: C4:C20, C4:C24, C15:C20, C15:S25, C24:S25

SMILES: CO[C@H]1CC[C@H](c2cccs2)C1=O

Atoms in the order of the SMILES: C18, O23, C9, C19, C22, C11, C24, C4, C20, C15, S25, C10, O6

---

atom	x (Å)	y (Å)	z (Å)
H1	4.009	2.454	-0.667
H2	-2.625	-3.010	-1.139
S3	-0.404	-2.335	-1.122
H4	4.346	0.750	-0.970
C5	-2.178	-2.087	-0.764
H6	-2.666	-1.061	-2.627
C7	-2.402	-2.010	0.747
H8	-0.445	0.026	-0.621
C9	-3.201	0.200	-1.049
C10	-3.822	-2.030	1.105
C11	2.967	0.912	1.994
H12	-1.946	-1.107	1.155
H13	1.235	3.269	0.549
H14	-1.914	-2.858	1.224
H15	3.145	1.595	-1.945
H16	-3.284	0.378	0.015
C17	-2.716	-0.934	-1.553
C18	0.850	2.289	0.262
H19	3.741	0.144	2.035
C20	3.554	1.500	-0.939
H21	2.161	-1.520	-0.154
N22	-4.944	-2.063	1.379
C23	0.251	-0.806	-0.567
H24	-3.554	0.983	-1.704
Si25	2.224	1.024	0.283
H26	2.210	0.661	2.738
H27	0.407	2.387	-0.730
C28	1.523	-0.638	-0.181
H29	3.423	1.860	2.284
H30	0.057	2.030	0.964

Bonds of each atom but hydrogen, with their lengths:
S3: C5 1.827, C23 1.754
C5: H2 1.092, S3 1.827, C7 1.529, C17 1.497
C7: C5 1.529, C10 1.465, H12 1.091, H14 1.088
C9: H16 1.082, C17 1.332, H24 1.080
C10: C7 1.465, N22 1.155
C11: H19 1.091, Si25 1.869, H26 1.091, H29 1.091
C17: C5 1.497, H6 1.083, C9 1.332
C18: H13 1.091, Si25 1.868, H27 1.091, H30 1.090
C20: H1 1.091, H4 1.091, H15 1.090, Si25 1.868
N22: C10 1.155
C23: S3 1.754, H8 1.086, C28 1.340
Si25: C11 1.869, C18 1.868, C20 1.868, C28 1.863
C28: H21 1.089, C23 1.340, Si25 1.863

Double bonds: C9=C17, C23=C28
Triple bond: C10#N22

SMILES: C=C[C@H](CC#N)S/C=C/[Si](C)(C)C

Atoms in the order of the SMILES: C9, C17, C5, C7, C10, N22, S3, C23, C28, Si25, C20, C11, C18

---

atom	x (Å)	y (Å)	z (Å)
H1	2.240	-2.432	1.082
H2	-1.281	1.790	-0.975
H3	3.731	-1.523	1.449
O4	-1.595	-0.256	-0.978
O5	2.331	0.612	1.722
C6	2.846	-1.566	0.825
H7	-0.180	0.599	2.468
C8	-0.804	0.654	1.584
F9	-1.571	-0.519	-3.187
O10	0.914	-0.358	0.267
C11	0.067	0.797	0.350
C12	-2.327	-0.360	-2.094
H13	-1.440	-0.222	1.505
H14	0.684	1.691	0.439
C15	2.042	-0.317	1.014
F16	-3.116	-1.410	-1.978
H17	3.127	-1.661	-0.221
Cl18	-1.857	2.077	1.763
F19	-3.086	0.719	-2.310
H20	-0.019	0.820	-1.784
C21	-0.706	0.867	-0.941

Bonds of each atom but hydrogen, with their lengths:
O4: C12 1.339, C21 1.433
O5: C15 1.203
C6: H1 1.088, H3 1.084, C15 1.497, H17 1.087
C8: H7 1.083, C11 1.517, H13 1.085, Cl18 1.779
F9: C12 1.338
O10: C11 1.435, C15 1.354
C11: C8 1.517, O10 1.435, H14 1.090, C21 1.506
C12: O4 1.339, F9 1.338, F16 1.319, F19 1.337
C15: O5 1.203, C6 1.497, O10 1.354
F16: C12 1.319
Cl18: C8 1.779
F19: C12 1.337
C21: H2 1.088, O4 1.433, C11 1.506, H20 1.088

Double bond: O5=C15

SMILES: CC(=O)O[C@H](CCl)COC(F)(F)F

Atoms in the order of the SMILES: C6, C15, O5, O10, C11, C8, Cl18, C21, O4, C12, F16, F19, F9

---

atom	x (Å)	y (Å)	z (Å)
O1	1.143	1.183	1.848
H2	0.662	-2.855	-0.825
O3	-2.942	0.508	-0.090
H4	-4.424	-0.832	-0.382
H5	2.846	1.948	-0.253
C6	1.000	1.596	0.721
H7	2.772	-0.398	0.657
C8	-3.435	-0.803	0.066
C9	2.411	-0.149	-0.346
C10	1.565	-2.315	-0.556
O11	1.282	-0.938	-0.666
H12	-3.508	-1.072	1.123
N13	-0.026	2.482	0.365
H14	-2.003	2.771	0.019
H15	-1.692	0.434	1.559
C16	-1.220	2.060	0.270
H17	1.539	1.534	-1.360
H18	2.372	-2.606	-1.234
C19	-1.664	0.643	0.482
H20	-0.943	-0.050	0.032
C21	1.981	1.297	-0.394
H22	1.853	-2.575	0.466
H23	-2.788	-1.529	-0.436
H24	3.215	-0.336	-1.065

Bonds of each atom but hydrogen, with their lengths:
O1: C6 1.209
O3: C8 1.409, C19 1.407
C6: O1 1.209, N13 1.402, C21 1.515
C8: O3 1.409, H4 1.086, H12 1.093, H23 1.094
C9: H7 1.095, O11 1.414, C21 1.509, H24 1.095
C10: H2 1.086, O11 1.410, H18 1.093, H22 1.093
O11: C9 1.414, C10 1.410
N13: C6 1.402, C16 1.270
C16: N13 1.270, H14 1.087, C19 1.500
C19: O3 1.407, H15 1.097, C16 1.500, H20 1.097
C21: H5 1.092, C6 1.515, C9 1.509, H17 1.088

Double bonds: O1=C6, N13=C16

SMILES: COC/C=N\C(=O)CCOC

Atoms in the order of the SMILES: C8, O3, C19, C16, N13, C6, O1, C21, C9, O11, C10

---

atom	x (Å)	y (Å)	z (Å)
H1	-2.064	-2.246	-0.451
C2	0.862	1.148	-1.159
C3	1.994	-0.570	0.821
H4	-2.688	-1.503	2.497
N5	0.778	0.166	1.072
H6	-0.678	1.382	0.246
H7	0.680	3.656	-3.599
H8	-0.669	2.540	-1.814
C9	0.245	2.052	-2.137
H10	-2.414	-3.187	1.866
H11	-0.137	-2.536	1.100
H12	-0.983	0.224	2.157
C13	-2.197	-2.135	1.770
H14	1.876	-1.326	0.034
C15	1.017	2.710	-3.192
H16	-2.341	-0.572	0.200
C17	0.276	0.914	0.028
H18	2.304	-1.064	1.740
H19	2.082	2.522	-3.253
C20	-0.197	-0.497	1.923
H21	0.300	-0.749	2.862
C22	-1.988	-1.575	0.390
O23	0.189	1.588	-3.502
C24	-0.823	-1.729	1.322
H25	2.780	0.118	0.516
H26	1.793	0.676	-1.441

Bonds of each atom but hydrogen, with their lengths:
C2: C9 1.468, C17 1.344, H26 1.081
C3: N5 1.443, H14 1.098, H18 1.088, H25 1.088
N5: C3 1.443, C17 1.379, C20 1.454
C9: C2 1.468, H8 1.085, C15 1.464, O23 1.443
C13: H4 1.081, H10 1.078, C22 1.504, C24 1.501
C15: H7 1.084, C9 1.464, H19 1.083, O23 1.428
C17: C2 1.344, N5 1.379, H6 1.085
C20: N5 1.454, H12 1.092, H21 1.092, C24 1.507
C22: H1 1.079, C13 1.504, H16 1.080, C24 1.500
O23: C9 1.443, C15 1.428
C24: H11 1.082, C13 1.501, C20 1.507, C22 1.500

Double bond: C2=C17

SMILES: CN(/C=C/[C@H]1CO1)CC1CC1

Atoms in the order of the SMILES: C3, N5, C17, C2, C9, C15, O23, C20, C24, C13, C22

---

atom	x (Å)	y (Å)	z (Å)
H1	2.495	-2.938	3.453
H2	1.970	-2.840	1.144
C3	0.176	-0.073	0.336
C4	-1.619	1.094	-2.948
H5	-1.638	3.206	-2.531
C6	-0.470	0.587	-0.801
H7	1.332	-2.158	4.524
C8	-0.714	1.927	-0.979
C9	-2.269	1.024	-4.281
H10	2.848	-1.355	4.144
F11	-1.325	0.846	-5.289
H12	0.680	0.358	3.667
C13	1.453	-1.899	1.282
H14	-2.792	1.958	-4.482
C15	-1.368	2.213	-2.203
C16	0.125	0.507	1.608
H17	0.916	-1.748	-0.787
C18	1.410	-1.321	2.547
C19	2.058	-1.981	3.730
H20	-0.415	1.433	1.751
S21	-1.058	-0.318	-2.143
H22	-0.412	2.678	-0.266
C23	0.737	-0.106	2.690
C24	0.850	-1.285	0.189
H25	-2.968	0.193	-4.352

Bonds of each atom but hydrogen, with their lengths:
C3: C6 1.465, C16 1.399, C24 1.395
C4: C9 1.485, C15 1.368, S21 1.719
C6: C3 1.465, C8 1.374, S21 1.722
C8: C6 1.374, C15 1.417, H22 1.079
C9: C4 1.485, F11 1.392, H14 1.089, H25 1.088
F11: C9 1.392
C13: H2 1.083, C18 1.391, C24 1.391
C15: C4 1.368, H5 1.080, C8 1.417
C16: C3 1.399, H20 1.081, C23 1.386
C18: C13 1.391, C19 1.502, C23 1.396
C19: H1 1.088, H7 1.090, H10 1.090, C18 1.502
S21: C4 1.719, C6 1.722
C23: H12 1.083, C16 1.386, C18 1.396
C24: C3 1.395, C13 1.391, H17 1.082

Aromatic bonds: C3:C16, C3:C24, C4:C15, C4:S21, C6:C8, C6:S21, C8:C15, C13:C18, C13:C24, C16:C23, C18:C23

SMILES: Cc1ccc(-c2ccc(CF)s2)cc1

Atoms in the order of the SMILES: C19, C18, C13, C24, C3, C6, C8, C15, C4, C9, F11, S21, C16, C23